**Calculated isomers of C10H13N5O3S (gas phase, 298.15 K, from a machine-learned potential, ±1.2 kJ/mol)**

isomer	enthalpy above the lowest of these (kJ/mol)
O=C(Oc1cnno1)[C@H]1N[C@H]2N[C@@H]3CCS[C@@H]3[C@@H]2N1	0
O=C(Oc1cnno1)[C@H]1N[C@@H]2N[C@H]3CCS[C@H]3[C@H]2N1	1
O=C(Oc1cnno1)[C@H]1N[C@@H]2N[C@H]3CCS[C@@H]3[C@H]2N1	55
O=C(Oc1cnno1)[C@H]1N[C@H]2N[C@H]3CCS[C@@H]3[C@@H]2N1	95